Proton affinities, calculated (gas phase, 298.15 K, ±0.5 kcal/mol)

**O=C=NCC1CC1**

ion formed: atom | proton affinity (kcal/mol)
O=C=[NH+]CC1CC1: N | 190.9

**C#Cc1nc(N)cs1**

C#Cc1[nH+]c(N)cs1: N | 218.6
C#Cc1nc([NH3+])cs1: N | 205.8

**COBCS(C)(=O)=O**

COBCS(C)(=O)=[OH+]: O | 204.9